**Calculated geometry (gas phase, Å, at the energy minimum)**

33
C4H14BN5O7S2
C 0.725 0.671 -1.555
H 1.564 2.235 2.051
N -2.199 0.096 0.204
N 2.868 -0.682 -0.408
H -1.098 2.502 -0.794
H 3.214 -0.007 0.255
H -0.530 -3.865 -0.268
H 2.253 -1.381 -0.001
B -0.092 1.152 2.051
N -1.110 -3.038 -0.243
H -1.220 -0.170 -2.029
N 0.040 0.659 0.705
C -0.809 -0.320 0.071
H -3.562 -0.499 -0.976
O -1.378 -2.014 2.052
O 0.848 -2.236 0.968
O 0.781 2.070 2.573
O -1.136 0.746 2.823
C -0.363 -0.389 -1.396
H -2.409 0.118 1.200
C 0.632 1.552 -0.315
N -0.132 2.747 -0.605
S -0.565 -1.982 0.881
O -3.043 -0.949 -0.306
O 3.230 1.096 -2.039
H 1.624 1.876 0.002
H -1.059 1.045 3.730
S 2.367 -0.016 -1.797
H -0.007 -1.374 -1.680
O 2.208 -1.067 -2.748
H -0.137 3.368 0.194
H 0.596 1.277 -2.450
H -2.099 -3.219 -0.152

Structure: N[C@@H]1[C@@H](S(N)(=O)=O)C[C@@](NO)(S(N)(=O)=O)N1B(O)O

33
C4H14BN5O7S2
O -2.131 -1.956 -1.871
H -0.942 -1.735 0.975
O 1.030 1.889 3.163
H 0.565 -0.737 2.521
H -3.099 -0.214 -1.436
S -0.118 1.491 2.420
H -2.226 1.073 3.117
S -0.739 -1.733 -1.615
H -0.203 1.519 -2.564
H 0.973 -1.400 -3.008
H -1.061 0.765 4.335
O 2.766 0.854 -1.744
N -0.035 -1.441 -3.042
O 0.067 -2.727 -0.973
N 0.716 0.289 -0.580
N 2.345 -1.034 0.547
B 1.408 0.890 -1.709
H -1.880 -0.263 1.184
N -1.517 0.790 -1.128
H 3.110 0.232 -1.090
H 2.004 0.956 0.927
H 2.874 -1.175 1.398
H -1.346 1.625 -0.570
H -0.453 -0.695 -3.580
O -0.670 2.309 1.385
C 1.413 0.075 0.675
H 1.858 -1.891 0.306
N -1.311 1.258 3.494
O 0.744 1.470 -2.745
C -0.618 -0.220 -0.561
O -2.877 0.487 -0.809
C 0.264 -0.099 1.692
C -0.909 -0.651 0.887

Structure: N[C@@H]1[C@@H](S(N)(=O)=O)C[C@](NO)(S(N)(=O)=O)N1B(O)O

33
C4H14BN5O7S2
C 0.197 -1.197 0.203
N -0.679 1.008 0.245
H -3.411 -1.824 -0.903
N -0.668 -1.766 -2.703
S -0.863 -0.245 -2.157
H -1.349 -2.407 -2.319
N 3.250 -0.837 0.731
O -0.984 3.306 0.735
O -2.144 0.206 -2.611
B -1.443 2.217 0.041
O -2.532 2.344 -0.753
H -2.295 -0.762 1.077
H 1.630 1.226 -0.743
O -2.579 -1.970 -0.443
H 0.481 1.683 1.858
N -2.290 -0.659 0.066
C 0.588 1.042 0.990
H 3.519 0.126 0.564
N 1.726 1.520 0.224
H 0.050 -0.587 2.275
H -0.168 -2.195 0.431
H 4.021 -1.484 0.823
S 2.276 -0.948 2.042
O 0.338 0.451 -2.494
O 2.626 -0.012 3.062
H 0.284 -2.090 -2.623
O 2.190 -2.343 2.344
C -0.932 -0.287 -0.311
C 0.702 -0.428 1.412
H 1.004 -1.274 -0.525
H 1.701 2.531 0.219
H -1.518 4.079 0.544
H -2.727 1.577 -1.303

Structure: N[C@@H]1[C@H](S(N)(=O)=O)C[C@](NO)(S(N)(=O)=O)N1B(O)O

16
C6H7ClO2
H 2.961 1.101 -0.899
C 0.076 -0.156 0.524
H 1.796 2.038 0.063
Cl -2.912 0.767 -0.168
O -0.031 1.279 2.544
H -1.481 -0.275 -1.714
H 2.752 0.775 0.836
H -0.529 -2.032 -0.218
H -2.725 -1.379 -1.091
C -1.995 -0.621 -0.823
C 0.006 0.613 1.601
C 2.243 1.055 -0.087
C -1.011 -1.148 0.204
H -1.544 -1.446 1.105
C 1.180 0.041 -0.425
O 1.211 -0.612 -1.452

Structure: CC(=O)C(=C=O)CCCl

47
C16H25NO4S
H 2.376 2.132 -3.727
H 0.813 2.917 -1.935
O -0.891 -1.300 3.508
C 2.698 2.169 -2.686
H -3.579 1.207 1.377
H -1.326 -1.472 -0.607
C -1.018 -0.849 2.385
H -2.480 -3.033 3.479
H 0.928 1.172 -1.968
C -2.954 -1.482 0.800
H -4.039 -1.359 0.781
H 3.190 3.136 -2.539
O 3.303 -1.339 0.384
O -1.308 -3.447 1.198
C 0.147 -0.624 1.556
H 2.426 3.050 -0.083
C 1.938 2.095 -0.292
O -3.635 -3.995 0.525
H -3.761 -4.040 3.008
H -2.867 -1.985 -1.284
C -2.398 -1.271 -0.607
C -2.519 0.943 1.332
N -3.231 -3.201 2.820
C 2.304 -0.410 -0.011
C 2.941 0.984 0.027
H 4.819 0.237 -0.732
C 4.131 1.057 -0.934
H 1.077 2.031 0.376
H -3.033 -0.594 2.740
H 2.885 -2.193 0.517
C 1.128 -0.499 0.860
H 1.971 -0.637 -1.029
H -3.744 0.332 -1.104
S -2.715 -3.189 1.263
C -2.664 0.162 -1.057
H -2.275 0.307 -2.065
C 3.700 1.055 -2.398
C -2.404 -0.502 1.855
H -0.942 1.049 -0.139
H -2.003 1.614 2.022
H 4.578 1.163 -3.036
H -2.256 2.179 -0.399
C -2.026 1.156 -0.096
H 3.302 1.112 1.050
C 1.494 2.084 -1.753
H 4.668 1.987 -0.727
H 3.254 0.090 -2.655

Structure: NS(=O)(=O)[C@@H]1CCCC[C@@H]1C(=O)C#C[C@H](O)C1CCCCC1

47
C16H25NO4S
C 2.760 -3.905 -0.866
C 0.447 0.601 -0.263
H -1.592 2.183 2.654
S -3.622 3.707 0.817
O -1.521 0.595 -1.491
C -2.229 0.176 2.237
C 3.212 -1.270 -2.079
H 2.493 -2.783 0.953
H -4.975 1.297 0.445
H -0.994 2.856 0.426
H 4.617 -2.806 -2.617
C 2.979 -0.158 0.173
C -3.937 1.002 0.597
H 2.193 -0.972 -2.345
H 2.628 -0.848 1.957
N -2.687 4.800 0.006
H 3.485 -2.399 -3.896
C 2.403 -2.620 -0.124
H -3.107 2.291 -0.905
H -1.954 -0.651 1.572
C 1.598 0.283 -0.067
H 3.873 -0.455 -2.385
C -1.551 1.918 0.530
H -2.062 -0.169 3.257
H 2.097 -4.712 -0.552
C -3.697 0.529 2.027
C -1.345 1.385 1.955
C -0.933 0.988 -0.505
H -0.292 1.141 2.092
C 3.572 -2.553 -2.820
H 2.963 -4.626 -2.891
H -3.983 1.311 2.733
C 3.295 -1.463 -0.567
C -3.021 2.155 0.174
O -4.974 3.847 0.374
H -3.730 0.182 -0.094
H -3.222 5.276 -0.708
H 1.646 -3.490 -2.655
H 1.359 -2.362 -0.330
H 3.647 0.619 -0.202
H -4.331 -0.335 2.226
C 2.681 -3.708 -2.375
O 3.255 -0.237 1.563
O -3.286 3.839 2.202
H 4.330 -1.702 -0.300
H -2.264 5.446 0.657
H 3.777 -4.204 -0.595

Structure: NS(=O)(=O)[C@@H]1CCCC[C@H]1C(=O)C#C[C@@H](O)C1CCCCC1